Geometry and vibrations, computed (gas phase, Å, at the energy minimum)

**C=C/C=N\S(C)(=O)=O, C4H7NO2S**

15
C4H7NO2S
O -0.5654 -0.2644 -1.8930
C -0.4454 0.4338 1.1082
H -0.8861 0.4624 2.1034
O 1.6926 -0.4892 -0.9059
S 0.3147 -0.8735 -0.9433
C -0.0543 1.7260 0.5589
H -0.8193 -2.9175 -1.0656
H -0.7161 2.7840 2.2595
C -0.2612 2.8343 1.2787
H 0.3996 1.7660 -0.4203
N -0.3445 -0.7335 0.5873
H 0.0170 3.8086 0.9067
C 0.2216 -2.6170 -1.1256
H 0.6342 -2.8395 -2.1064
H 0.8126 -3.0807 -0.3425

Frequencies (harmonic, cm-1): 46, 120, 140, 219, 251, 265, 324, 335, 483, 485, 498, 672, 684, 692, 828, 949, 967, 980, 989, 989, 1015, 1179, 1212, 1332, 1362, 1376, 1379, 1459, 1461, 1465, 1635, 1682, 3072, 3108, 3150, 3178, 3189, 3213, 3251
Zero-point energy: 296.9 kJ/mol
Entropy at 298.15 K (vibrations below 60 cm^-1 counted as 60): 382.5 J/(mol K)
Rotational constants (GHz): 4.102, 1.125, 1.072

**C=C/C=N/c1ccc(F)cc1, C9H8FN**

19
C9H8FN
C 0.0195 -0.3414 -2.6116
H -0.5540 -1.3045 1.1236
H 2.6770 1.7573 -2.4462
H -0.4914 -0.9569 -3.3370
H -1.4779 -2.2840 3.1415
H -1.1132 0.7630 3.3834
H -1.3209 -0.7696 -0.9967
C -0.4296 -0.2385 -1.3003
C 1.8131 1.2057 -2.1072
C 1.3447 1.3155 -0.8058
H -1.8870 -1.2400 4.6099
C -0.5858 -0.3082 1.5771
F 1.5786 0.2778 -4.2529
C 1.1397 0.3756 -2.9866
N -0.1888 0.7328 0.9505
C -1.0898 -0.2221 2.9375
H 1.8355 1.9650 -0.0960
C -1.5076 -1.3050 3.6015
C 0.2379 0.5773 -0.3846

Frequencies (harmonic, cm-1): 55, 88, 128, 183, 211, 304, 336, 390, 425, 432, 509, 542, 564, 644, 667, 731, 788, 822, 853, 872, 948, 950, 962, 973, 993, 1028, 1031, 1110, 1169, 1211, 1235, 1266, 1305, 1308, 1317, 1360, 1442, 1461, 1543, 1638, 1648, 1654, 1690, 3031, 3150, 3192, 3192, 3205, 3216, 3220, 3248
Zero-point energy: 384.2 kJ/mol
Entropy at 298.15 K (vibrations below 60 cm^-1 counted as 60): 404.3 J/(mol K)
Rotational constants (GHz): 4.239, 0.461, 0.424

**C=C/C=N/c1ccccc1, C9H9N**

19
C9H9N
H 4.0294 -0.9175 -0.3071
H -1.8719 0.4905 -1.8584
H 1.6457 -0.7082 0.1133
C -1.8032 -0.3481 1.9092
C 1.5870 0.1381 -0.5791
C 2.8209 0.5389 -1.2350
H 2.7531 1.3711 -1.9228
H -3.9467 -0.2454 -0.7097
C -0.6603 0.3244 -0.1078
C -3.0209 -0.1686 -0.1571
H -3.8989 -0.7699 1.7103
N 0.4856 0.7418 -0.8155
C -2.9948 -0.4653 1.2030
C 3.9792 -0.0862 -0.9982
H 0.2829 0.1607 1.8152
C -1.8650 0.2406 -0.8070
H 4.8954 0.2146 -1.4830
C -0.6376 0.0433 1.2598
H -1.7799 -0.5546 2.9700

Frequencies (harmonic, cm-1): 63, 101, 145, 188, 258, 344, 374, 418, 493, 552, 617, 626, 666, 707, 778, 848, 849, 922, 949, 959, 984, 992, 1002, 1017, 1029, 1046, 1098, 1171, 1188, 1210, 1240, 1305, 1315, 1350, 1359, 1458, 1485, 1525, 1627, 1644, 1648, 1690, 3031, 3149, 3180, 3186, 3191, 3195, 3203, 3211, 3248
Zero-point energy: 405.7 kJ/mol
Entropy at 298.15 K (vibrations below 60 cm^-1 counted as 60): 386.4 J/(mol K)
Rotational constants (GHz): 4.523, 0.640, 0.575

**C=C/C=N/c1ccco1, C7H7NO**

16
C7H7NO
H -0.9754 -1.1711 -0.0234
H -4.5085 -0.6223 1.0961
C 0.9454 0.5087 -0.1380
H -3.2803 -1.8455 0.4554
O 1.2930 -0.7506 -0.5515
C -1.2078 -0.1542 0.2955
H 3.0373 -1.6159 -1.2489
C 2.0205 1.3412 -0.2244
H 4.1113 0.8687 -0.9166
H 2.0171 2.3831 0.0391
N -0.3281 0.7835 0.2845
C 3.1026 0.5532 -0.7203
C -3.5030 -0.8329 0.7653
C -2.5603 0.1175 0.7387
H -2.7706 1.1328 1.0475
C 2.6068 -0.6962 -0.8990

Frequencies (harmonic, cm-1): 72, 119, 152, 180, 317, 379, 397, 543, 605, 637, 701, 744, 765, 825, 882, 894, 939, 943, 963, 983, 1027, 1028, 1105, 1183, 1208, 1248, 1267, 1306, 1358, 1418, 1454, 1533, 1616, 1631, 1674, 3085, 3149, 3189, 3248, 3263, 3277, 3290
Zero-point energy: 326.6 kJ/mol
Entropy at 298.15 K (vibrations below 60 cm^-1 counted as 60): 369.3 J/(mol K)
Rotational constants (GHz): 6.847, 0.796, 0.713

**C=C/C=N\c1ccco1, C7H7NO**

16
C7H7NO
O 0.4900 0.4066 -0.9640
C 0.5999 0.2400 1.8983
C 0.6344 0.6366 -2.2958
C -0.6370 -0.3684 -0.8165
C 0.9432 0.3643 3.1871
H -0.4795 0.0628 -4.0693
H 1.4830 1.2315 -2.5787
C -0.3578 0.0396 -3.0016
C -0.5730 -0.5493 1.5378
H 0.3643 -0.1163 3.9653
H -1.0931 -0.9939 2.3840
H -2.0710 -1.1977 -2.2102
H 1.8015 0.9442 3.4912
H 1.1763 0.7182 1.1230
C -1.1840 -0.6145 -2.0425
N -1.0972 -0.8038 0.3919

Frequencies (harmonic, cm-1): 47, 113, 154, 206, 295, 379, 448, 606, 634, 636, 719, 721, 745, 829, 886, 894, 927, 942, 947, 958, 1027, 1029, 1106, 1176, 1187, 1231, 1257, 1320, 1399, 1419, 1466, 1525, 1605, 1642, 1664, 3107, 3146, 3232, 3250, 3263, 3277, 3289
Zero-point energy: 327.2 kJ/mol
Entropy at 298.15 K (vibrations below 60 cm^-1 counted as 60): 369.2 J/(mol K)
Rotational constants (GHz): 4.886, 0.997, 0.828

**C=CC/C=C/C=N/C#CC, C9H11N**

21
C9H11N
N -1.5193 -1.2982 0.9101
C -0.7679 -0.5916 0.1405
C 3.3621 3.4559 -0.5921
C -1.9611 -2.4881 0.4617
H 4.4390 3.3908 -0.5395
H -0.5558 1.0167 1.5698
H -0.4879 -0.9352 -0.8575
H -4.0295 -4.8276 -0.3112
H -2.7145 -5.6147 0.5547
C 2.5828 2.7476 0.2230
H -2.5322 -5.2216 -1.1557
H 0.7596 3.5424 -0.5214
H 0.7871 1.0840 -1.1891
C 0.5159 1.4506 -0.2034
C -2.9461 -4.8755 -0.2105
C 1.0812 2.7800 0.1918
H 2.9385 4.1225 -1.3320
H 3.0324 2.0824 0.9516
H 0.6906 3.0567 1.1728
C -2.4088 -3.5697 0.1586
C -0.2662 0.6928 0.5776

Frequencies (harmonic, cm-1): 23, 42, 56, 68, 90, 170, 180, 208, 256, 290, 342, 388, 450, 461, 496, 581, 669, 795, 838, 908, 941, 950, 978, 1011, 1020, 1051, 1059, 1072, 1128, 1191, 1214, 1238, 1289, 1318, 1323, 1331, 1392, 1421, 1457, 1481, 1491, 1495, 1633, 1686, 1698, 2289, 3033, 3044, 3067, 3082, 3116, 3119, 3141, 3143, 3157, 3177, 3238
Zero-point energy: 453.3 kJ/mol
Entropy at 298.15 K (vibrations below 60 cm^-1 counted as 60): 456.9 J/(mol K)
Rotational constants (GHz): 7.087, 0.322, 0.314